Heats of reaction (calculated, gas phase, 298.15 K, ±0.03 eV)

| reaction | type | heat of reaction (eV) | ΔG (eV) |
| --- | --- | --- | --- |
| CN(C)CC(=O)N(C)CC(F)(F)F + ClCl -> CN(C)CC(=O)N(C)C(Cl)C(F)(F)F + Cl | chlorination of a saturated carbon | -1.136 | -1.088 |
| CN(C)CC(=O)N(C)CC(F)(F)F + ClCl -> CN(C)CC(=O)N(CCl)CC(F)(F)F + Cl | chlorination of a saturated carbon | -1.346 | -1.299 |
| CN(C)CC(=O)N(C)CC(N)=O + ClCl -> CN(CC(N)=O)C(=O)C(Cl)N(C)C + Cl | chlorination of a saturated carbon | -1.303 | -1.273 |
| CN(C)CC(=O)N(C)CC(N)=O + C -> CCN(C)C(=O)CN(C)C + NC=O | exchange of groups with methane | 0.450 | 0.323 |